# Computed bond lengths and angles (isolated molecules, atoms numbered as in the SMILES, hydrogens last)

## Br[C@@H]1CC[C@@H](Oc2ccccc2)CS1

| bond | length (Å) |
| --- | --- |
| Br1-C2 | 1.943 |
| C2-C3 | 1.516 |
| C3-C4 | 1.528 |
| C4-C5 | 1.517 |
| C5-O6 | 1.423 |
| O6-C7 | 1.365 |
| C7:C8 | 1.396 |
| C8:C9 | 1.384 |
| C9:C10 | 1.394 |
| C10:C11 | 1.386 |
| C11:C12 | 1.395 |
| C5-C13 | 1.521 |
| C13-S14 | 1.807 |
| S14-C2 | 1.804 |
| C12:C7 | 1.393 |

| angle | value (degrees) |
| --- | --- |
| Br1-C2-C3 | 110.4 |
| Br1-C2-S14 | 106.7 |
| C3-C2-S14 | 113.1 |
| C2-C3-C4 | 111.7 |
| C3-C4-C5 | 112.7 |
| C4-C5-O6 | 106.0 |
| C4-C5-C13 | 111.2 |
| O6-C5-C13 | 110.4 |
| C5-O6-C7 | 118.6 |
| O6-C7-C8 | 115.1 |
| O6-C7-C12 | 125.0 |
| C8-C7-C12 | 119.9 |
| C7-C8-C9 | 120.1 |
| C8-C9-C10 | 120.5 |

## Br[C@@H]1CC[C@H](Oc2ccccc2)CS1

| bond | length (Å) |
| --- | --- |
| Br1-C2 | 1.975 |
| C2-C3 | 1.521 |
| C3-C4 | 1.524 |
| C4-C5 | 1.517 |
| C5-O6 | 1.423 |
| O6-C7 | 1.365 |
| C7:C8 | 1.396 |
| C8:C9 | 1.385 |
| C9:C10 | 1.394 |
| C10:C11 | 1.386 |
| C11:C12 | 1.395 |
| C5-C13 | 1.521 |
| C13-S14 | 1.803 |
| S14-C2 | 1.786 |
| C12:C7 | 1.393 |

| angle | value (degrees) |
| --- | --- |
| Br1-C2-C3 | 109.5 |
| Br1-C2-S14 | 112.2 |
| C3-C2-S14 | 113.6 |
| C2-C3-C4 | 114.1 |
| C3-C4-C5 | 112.4 |
| C4-C5-O6 | 106.2 |
| C4-C5-C13 | 111.3 |
| O6-C5-C13 | 110.3 |
| C5-O6-C7 | 118.5 |
| O6-C7-C8 | 115.2 |
| O6-C7-C12 | 125.0 |
| C8-C7-C12 | 119.9 |
| C7-C8-C9 | 120.1 |
| C8-C9-C10 | 120.5 |

## Br[C@@H]1CC[C@H]2COCS[C@@H]2CC1

| bond | length (Å) |
| --- | --- |
| Br1-C2 | 1.967 |
| C2-C3 | 1.522 |
| C3-C4 | 1.533 |
| C4-C5 | 1.532 |
| C5-C6 | 1.527 |
| C6-O7 | 1.415 |
| O7-C8 | 1.399 |
| C8-S9 | 1.807 |
| S9-C10 | 1.818 |
| C10-C11 | 1.528 |
| C11-C12 | 1.529 |
| C12-C2 | 1.522 |
| C10-C5 | 1.529 |

| angle | value (degrees) |
| --- | --- |
| Br1-C2-C3 | 107.6 |
| Br1-C2-C12 | 109.6 |
| C3-C2-C12 | 116.0 |
| C2-C3-C4 | 114.1 |
| C3-C4-C5 | 113.1 |
| C4-C5-C6 | 109.1 |
| C4-C5-C10 | 113.7 |
| C6-C5-C10 | 110.7 |
| C5-C6-O7 | 113.9 |
| C6-O7-C8 | 112.0 |
| O7-C8-S9 | 113.3 |
| C8-S9-C10 | 95.8 |
| S9-C10-C11 | 107.9 |
| S9-C10-C5 | 109.7 |

## Br[C@@H]1CC[C@H]2COCS[C@H]2CC1

| bond | length (Å) |
| --- | --- |
| Br1-C2 | 1.965 |
| C2-C3 | 1.519 |
| C3-C4 | 1.530 |
| C4-C5 | 1.531 |
| C5-C6 | 1.526 |
| C6-O7 | 1.416 |
| O7-C8 | 1.400 |
| C8-S9 | 1.807 |
| S9-C10 | 1.821 |
| C10-C11 | 1.533 |
| C11-C12 | 1.533 |
| C12-C2 | 1.523 |
| C10-C5 | 1.531 |

| angle | value (degrees) |
| --- | --- |
| Br1-C2-C3 | 107.8 |
| Br1-C2-C12 | 108.6 |
| C3-C2-C12 | 117.0 |
| C2-C3-C4 | 114.2 |
| C3-C4-C5 | 112.4 |
| C4-C5-C6 | 113.0 |
| C4-C5-C10 | 113.4 |
| C6-C5-C10 | 111.0 |
| C5-C6-O7 | 113.9 |
| C6-O7-C8 | 110.9 |
| O7-C8-S9 | 112.9 |
| C8-S9-C10 | 97.5 |
| S9-C10-C11 | 106.0 |
| S9-C10-C5 | 111.2 |

## Br[C@@H]1CC[C@@H]2NCC[C@@H](Sc3ncns3)O[C@@H]2CC1

| bond | length (Å) |
| --- | --- |
| Br1-C2 | 1.969 |
| C2-C3 | 1.516 |
| C3-C4 | 1.527 |
| C4-C5 | 1.527 |
| C5-N6 | 1.456 |
| N6-C7 | 1.460 |
| C7-C8 | 1.531 |
| C8-C9 | 1.518 |
| C9-S10 | 1.832 |
| S10-C11 | 1.739 |
| C11:N12 | 1.312 |
| N12:C13 | 1.364 |
| C13:N14 | 1.310 |
| N14:S15 | 1.650 |
| C9-O16 | 1.402 |
| O16-C17 | 1.433 |
| C17-C18 | 1.520 |
| C18-C19 | 1.526 |
| C19-C2 | 1.516 |
| C17-C5 | 1.577 |
| S15:C11 | 1.727 |

| angle | value (degrees) |
| --- | --- |
| Br1-C2-C3 | 109.5 |
| Br1-C2-C19 | 109.5 |
| C3-C2-C19 | 115.5 |
| C2-C3-C4 | 116.5 |
| C3-C4-C5 | 115.6 |
| C4-C5-N6 | 107.8 |
| C4-C5-C17 | 115.2 |
| N6-C5-C17 | 112.7 |
| C5-N6-C7 | 114.9 |
| N6-C7-C8 | 116.0 |
| C7-C8-C9 | 112.5 |
| C8-C9-S10 | 106.7 |
| C8-C9-O16 | 114.1 |
| S10-C9-O16 | 112.3 |

## Br[C@@H]1CC[C@@H]2NCC[C@@H](Sc3ncns3)O[C@H]2CC1

| bond | length (Å) |
| --- | --- |
| Br1-C2 | 1.965 |
| C2-C3 | 1.523 |
| C3-C4 | 1.534 |
| C4-C5 | 1.536 |
| C5-N6 | 1.467 |
| N6-C7 | 1.466 |
| C7-C8 | 1.529 |
| C8-C9 | 1.522 |
| C9-S10 | 1.816 |
| S10-C11 | 1.737 |
| C11:N12 | 1.313 |
| N12:C13 | 1.366 |
| C13:N14 | 1.310 |
| N14:S15 | 1.653 |
| C9-O16 | 1.403 |
| O16-C17 | 1.431 |
| C17-C18 | 1.520 |
| C18-C19 | 1.528 |
| C19-C2 | 1.519 |
| C17-C5 | 1.520 |
| S15:C11 | 1.721 |

| angle | value (degrees) |
| --- | --- |
| Br1-C2-C3 | 108.7 |
| Br1-C2-C19 | 107.6 |
| C3-C2-C19 | 116.9 |
| C2-C3-C4 | 112.2 |
| C3-C4-C5 | 118.1 |
| C4-C5-N6 | 110.9 |
| C4-C5-C17 | 112.7 |
| N6-C5-C17 | 109.3 |
| C5-N6-C7 | 113.4 |
| N6-C7-C8 | 113.4 |
| C7-C8-C9 | 110.7 |
| C8-C9-S10 | 108.3 |
| C8-C9-O16 | 112.8 |
| S10-C9-O16 | 109.1 |